Computed conformers of C=C[C@@H](CN)CCOC (gas phase, atoms numbered as in the SMILES, hydrogens last, ±0.1 kcal/mol):

{"conformer": "1", "shape": "C1-C2-C3-C4 115°; C2-C3-C4-N5 -64°; C3-C4-N5-H16 177°; C2-C3-C6-C7 64°; C3-C6-C7-O8 62°", "relative_energy_kcal_per_mol": 0.00}
{"conformer": "2", "shape": "C1-C2-C3-C4 110°; C2-C3-C4-N5 -63°; C3-C4-N5-H16 53°; C2-C3-C6-C7 64°; C3-C6-C7-O8 178°", "relative_energy_kcal_per_mol": 0.44}
{"conformer": "3", "shape": "C1-C2-C3-C4 118°; C2-C3-C4-N5 -63°; C3-C4-N5-H16 53°; C2-C3-C6-C7 67°; C3-C6-C7-O8 58°", "relative_energy_kcal_per_mol": 1.13}
{"conformer": "4", "shape": "C1-C2-C3-C4 133°; C2-C3-C4-N5 -55°; C3-C4-N5-H16 -175°; C2-C3-C6-C7 66°; C3-C6-C7-O8 62°", "relative_energy_kcal_per_mol": 1.20}
{"conformer": "5", "shape": "C1-C2-C3-C4 106°; C2-C3-C4-N5 -65°; C3-C4-N5-H16 178°; C2-C3-C6-C7 55°; C3-C6-C7-O8 -81°", "relative_energy_kcal_per_mol": 1.33}